Calculated reaction enthalpies from bond strengths (isolated molecules, 298.15 K, bond dissociation enthalpies in kJ/mol, from a machine-learned potential, ±1.8 kJ/mol)

N#CC(CN)CBr + [H][H] (hydrogen) -> C#N (hydrogen cyanide) + NCCCBr
Broken: C-C in N#CC(CN)CBr 485.2, H-H in [H][H] (hydrogen) 435.4
Formed: C-H in C#N (hydrogen cyanide) 528.3, C-H in NCCCBr 404.6
ΔH = 920.6 - 932.9 = -12.3 kJ/mol